## Calculated electron affinities of radicals (gas phase, 298.15 K, from a machine-learned potential, ±0.02 eV)

radical	anion	electron affinity (eV)
CC(=O)OC(C[CH]C=O)CCO	CC(=O)OC(C[CH-]C=O)CCO	2.135
[CH2]C(=O)OC(CCO)CCC=O	[CH2-]C(=O)OC(CCO)CCC=O	2.222
[CH2]C(=O)OC(CCS)CC(F)(F)F	[CH2-]C(=O)OC(CCS)CC(F)(F)F	2.248
CC(=O)OC(CC[S])CC(F)(F)F	CC(=O)OC(CC[S-])CC(F)(F)F	2.501
CC(=O)OC(CC[O])CCC=O	CC(=O)OC(CC[O-])CCC=O	2.503